**Calculated electron affinities of radicals (gas phase, 298.15 K, machine-learned potential, ±2 kJ/mol)**

radical	anion	electron affinity (kJ/mol)
[CH2]C(=O)NC1CCC([N+](=O)[O-])CC1	[CH2-]C(=O)NC1CCC([N+](=O)[O-])CC1	180.3
CC(=O)[N]C1CCC([N+](=O)[O-])CC1	CC(=O)[N-]C1CCC([N+](=O)[O-])CC1	299.6
[CH2]C(=O)NC1CCC(c2ccccc2)CC1	[CH2-]C(=O)NC1CCC(c2ccccc2)CC1	156.4
CC(=O)[N]C1CCC(c2ccccc2)CC1	CC(=O)[N-]C1CCC(c2ccccc2)CC1	271.4
[CH2]C(=O)OC1CCC(C#N)CC1	[CH2-]C(=O)OC1CCC(C#N)CC1	199.6
CC(=O)OC1CC[C](C#N)CC1	CC(=O)OC1CC[C-](C#N)CC1	144.4
[CH2]C(=O)OC1CCC(C2CC2)CC1	[CH2-]C(=O)OC1CCC(C2CC2)CC1	177.8